Computed conformers (isolated molecules, atoms numbered as in the SMILES, hydrogens last, ±0.1 kcal/mol)

C=C[C@@H]1C[C@@H]([Si](C)(C)CN(C)C)N[C@@H](O)S1

conformer  shape                                                                                                                                                             energy above the lowest (kcal/mol)
1          C1-C2-C3-C4 3°; C4-C5-Si6-C7 -174°; C5-Si6-C9-N10 44°; Si6-C9-N10-C11 -164°; N13-C14-O15-H40 155°; hydrogen bond N13-H···N10 2.25 Å                               0.00
2          C1-C2-C3-C4 -8°; C4-C5-Si6-C7 -52°; C5-Si6-C9-N10 176°; Si6-C9-N10-C11 151°; N13-C14-O15-H40 -44°; C2 on C3 axial; Si6 on C5 equatorial; O15 on C14 equatorial    0.34
3          C1-C2-C3-C4 -117°; C4-C5-Si6-C7 -179°; C5-Si6-C9-N10 155°; Si6-C9-N10-C11 66°; N13-C14-O15-H40 -46°; C2 on C3 axial; Si6 on C5 equatorial; O15 on C14 equatorial  1.01
4          C1-C2-C3-C4 -11°; C4-C5-Si6-C7 -69°; C5-Si6-C9-N10 -82°; Si6-C9-N10-C11 -87°; N13-C14-O15-H40 54°; C2 on C3 axial; Si6 on C5 equatorial; O15 on C14 equatorial    1.01
5          C1-C2-C3-C4 -116°; C4-C5-Si6-C7 66°; C5-Si6-C9-N10 180°; Si6-C9-N10-C11 153°; N13-C14-O15-H40 -46°; C2 on C3 axial; Si6 on C5 equatorial; O15 on C14 equatorial   1.26

C=C[C@@H]1C[C@@H]([Si](C)(C)CN(C)C)N[C@H](O)S1

conformer  shape                                                                                                                                                            energy above the lowest (kcal/mol)
1          C1-C2-C3-C4 1°; C4-C5-Si6-C7 -50°; C5-Si6-C9-N10 47°; Si6-C9-N10-C11 -165°; N13-C14-O15-H40 -80°; hydrogen bond N13-H···N10 2.20 Å                               0.00
2          C1-C2-C3-C4 -127°; C4-C5-Si6-C7 -75°; C5-Si6-C9-N10 29°; Si6-C9-N10-C11 68°; N13-C14-O15-H40 -143°; hydrogen bond N13-H···N10 2.21 Å                             0.31
3          C1-C2-C3-C4 -124°; C4-C5-Si6-C7 -47°; C5-Si6-C9-N10 -53°; Si6-C9-N10-C11 -71°; N13-C14-O15-H40 41°; C2 on C3 equatorial; Si6 on C5 axial; O15 on C14 equatorial  0.65
4          C1-C2-C3-C4 118°; C4-C5-Si6-C7 -152°; C5-Si6-C9-N10 72°; Si6-C9-N10-C11 -156°; N13-C14-O15-H40 45°; C2 on C3 equatorial; Si6 on C5 axial; O15 on C14 equatorial  2.42
5          C1-C2-C3-C4 -126°; C4-C5-Si6-C7 53°; C5-Si6-C9-N10 -33°; Si6-C9-N10-C11 170°; N13-C14-O15-H40 -99°                                                               2.67

C=C[C@@H]1C[C@H]([Si](C)(C)CN(C)C)N[C@H](O)S1

conformer  shape                                                                                                                                                                                                energy above the lowest (kcal/mol)
1          C1-C2-C3-C4 3°; C4-C5-Si6-C7 172°; C5-Si6-C9-N10 -48°; Si6-C9-N10-C11 -76°; N13-C14-O15-H40 40°; C2 on C3 equatorial; Si6 on C5 equatorial; O15 on C14 equatorial; hydrogen bond N13-H···N10 2.21 Å  0.00
2          C1-C2-C3-C4 -121°; C4-C5-Si6-C7 -73°; C5-Si6-C9-N10 179°; Si6-C9-N10-C11 158°; N13-C14-O15-H40 46°; C2 on C3 equatorial; Si6 on C5 equatorial; O15 on C14 equatorial                                 2.56
3          C1-C2-C3-C4 -123°; C4-C5-Si6-C7 41°; C5-Si6-C9-N10 -67°; Si6-C9-N10-C11 148°; N13-C14-O15-H40 -171°; C2 on C3 equatorial; Si6 on C5 equatorial; O15 on C14 equatorial                                2.59
4          C1-C2-C3-C4 -123°; C4-C5-Si6-C7 -167°; C5-Si6-C9-N10 -50°; Si6-C9-N10-C11 164°; N13-C14-O15-H40 -56°; C2 on C3 equatorial; Si6 on C5 equatorial; O15 on C14 equatorial                               2.67
5          C1-C2-C3-C4 -122°; C4-C5-Si6-C7 174°; C5-Si6-C9-N10 -171°; Si6-C9-N10-C11 87°; N13-C14-O15-H40 46°; C2 on C3 equatorial; Si6 on C5 equatorial; O15 on C14 equatorial                                 2.77

C=C[C@@H]1C[C@@H]1C(=O)n1nnc(NN)c1S

conformer  shape                                                                                            energy above the lowest (kcal/mol)
1          C1-C2-C3-C4 -152°; C4-C5-C6-O7 -15°; C5-C6-N8-N9 15°; N10-C11-N12-N13 25°; C11-N12-N13-H24 30°   0.00
2          C1-C2-C3-C4 -10°; C4-C5-C6-O7 -4°; C5-C6-N8-N9 5°; N10-C11-N12-N13 -133°; C11-N12-N13-H24 83°    1.06
3          C1-C2-C3-C4 -9°; C4-C5-C6-O7 -4°; C5-C6-N8-N9 -5°; N10-C11-N12-N13 134°; C11-N12-N13-H24 160°    1.18
4          C1-C2-C3-C4 -11°; C4-C5-C6-O7 -6°; C5-C6-N8-N9 -15°; N10-C11-N12-N13 -23°; C11-N12-N13-H24 -30°  1.51
5          C1-C2-C3-C4 -13°; C4-C5-C6-O7 -5°; C5-C6-N8-N9 -1°; N10-C11-N12-N13 -128°; C11-N12-N13-H24 29°   1.91

C=C[C@@H]1C[C@H]1COc1ncccc1/C=N\O

conformer  shape                                                                                        energy above the lowest (kcal/mol)
1          C1-C2-C3-C4 -17°; C4-C5-C6-O7 151°; C5-C6-O7-C8 -180°; C6-O7-C8-N9 1°; C12-C13-C14-N15 -11°  0.00
2          C1-C2-C3-C4 92°; C4-C5-C6-O7 141°; C5-C6-O7-C8 75°; C6-O7-C8-N9 4°; C12-C13-C14-N15 14°      0.13
3          C1-C2-C3-C4 95°; C4-C5-C6-O7 153°; C5-C6-O7-C8 -179°; C6-O7-C8-N9 0°; C12-C13-C14-N15 -15°   0.20
4          C1-C2-C3-C4 49°; C4-C5-C6-O7 -91°; C5-C6-O7-C8 90°; C6-O7-C8-N9 4°; C12-C13-C14-N15 -8°      1.31

C=C[C@@H]1C[C@@H]1NC(=O)n1ncnn1

conformer  shape                                                                    energy above the lowest (kcal/mol)
1          C1-C2-C3-C4 -151°; C4-C5-N6-C7 68°; C5-N6-C7-O8 -2°; N6-C7-N9-N10 -180°  0.00
2          C1-C2-C3-C4 -153°; C4-C5-N6-C7 71°; C5-N6-C7-O8 -3°; N6-C7-N9-N10 1°     0.27
3          C1-C2-C3-C4 -14°; C4-C5-N6-C7 -140°; C5-N6-C7-O8 -2°; N6-C7-N9-N10 0°    0.34
4          C1-C2-C3-C4 -2°; C4-C5-N6-C7 93°; C5-N6-C7-O8 4°; N6-C7-N9-N10 -176°     0.60
5          C1-C2-C3-C4 141°; C4-C5-N6-C7 -155°; C5-N6-C7-O8 -3°; N6-C7-N9-N10 0°    1.98